**Electron affinities of radicals, calculated (isolated molecules, 298.15 K, from a machine-learned potential, ±0.6 kcal/mol)**

radical,anion,electron affinity (kcal/mol)
[NH]c1ccc(C2CCC(F)C2=O)cc1,[NH-]c1ccc(C2CCC(F)C2=O)cc1,44.6
Nc1ccc([C]2CCC(F)C2=O)cc1,Nc1ccc([C-]2CCC(F)C2=O)cc1,46.8
Nc1ccc(C2CC[C](F)C2=O)cc1,Nc1ccc(C2CC[C-](F)C2=O)cc1,42.5
[O]CCC1CCC2CCOCC2C1,[O-]CCC1CCC2CCOCC2C1,44.6
[NH]CCOC(=O)C(O)CO,[NH-]CCOC(=O)C(O)CO,28.5
NCCOC(=O)[C](O)CO,NCCOC(=O)[C-](O)CO,39.7
NCCOC(=O)C([O])CO,NCCOC(=O)C([O-])CO,68.5
NCCOC(=O)C(O)C[O],NCCOC(=O)C(O)C[O-],62.7
COC(=O)[C]1SCCC2(C(=O)OC)NCCC12,COC(=O)[C-]1SCCC2(C(=O)OC)NCCC12,42.3
COC(=O)C1SCCC2(C(=O)OC)[N]CCC12,COC(=O)C1SCCC2(C(=O)OC)[N-]CCC12,32.4
O=CN1CCC([S])C1,O=CN1CCC([S-])C1,60.9
[O]B(O)C1CCC1OC(F)(F)F,[O-]B(O)C1CCC1OC(F)(F)F,78.2
CCc1cccc([N]CCc2ccccc2)c1,CCc1cccc([N-]CCc2ccccc2)c1,40.6
CC(=O)NCO[SiH2][S],CC(=O)NCO[SiH2][S-],76.8
[O]C(=O)CC=CC(=O)CCc1ccccc1,O=C([O-])CC=CC(=O)CCc1ccccc1,93.5
O=C(O)[CH]C=CC(=O)CCc1ccccc1,O=C(O)[CH-]C=CC(=O)CCc1ccccc1,63.0
O=C([CH]Cc1ccccc1)C=CCC(=O)O,O=C(C=CCC(=O)O)[CH-]Cc1ccccc1,72.7
N#C[CH]C(=O)Nc1cccc(C#N)c1,N#C[CH-]C(=O)Nc1cccc(C#N)c1,76.0
N#CCC(=O)[N]c1cccc(C#N)c1,N#CCC(=O)[N-]c1cccc(C#N)c1,86.1